Computed reaction thermochemistry (isolated molecules, 298.15 K, ±0.8 kcal/mol)

| reaction | ΔH (kcal/mol) | Gibbs energy of reaction (kcal/mol) |
| --- | --- | --- |
| CSc1cccc(OCN(C)C)c1 + ClCl -> CSc1cccc(OCN(C)CCl)c1 + Cl | -33.6 | -32.3 |
| CSc1cccc(OCNC(C)=O)c1 + ClCl -> CC(=O)NCOc1cccc(SCCl)c1 + Cl | -26.8 | -25.8 |
| CSc1cccc(OCO)c1 + ClCl -> OCOc1cccc(SCCl)c1 + Cl | -26.2 | -25.5 |
| Cc1cccc(OCC#N)c1 + O[N+](=O)[O-] -> Cc1cc(OCC#N)ccc1[N+](=O)[O-] + O | -28.5 | -26.2 |
| Cc1cccc(OCC(=O)O)c1 + ClCl -> O=C(O)COc1cccc(CCl)c1 + Cl | -27.4 | -26.2 |
| Cc1cccc(OCC(F)(F)F)c1 + C -> CCOc1cccc(C)c1 + FC(F)F | 4.3 | 2.3 |
| Cc1cccc(OCCN)c1 + ClCl -> NCCOc1cccc(CCl)c1 + Cl | -27.3 | -26.3 |
| Cc1cccc(OCCO)c1 + O[N+](=O)[O-] -> Cc1cccc(OCCO)c1[N+](=O)[O-] + O | -26.6 | -24.2 |
| Cc1cccc(OCCl)c1 + O -> Cc1cccc(OCO)c1 + Cl | 0.2 | 0.7 |
| Cc1cccc(OCF)c1 + ClCl -> Cc1cccc(OC(F)Cl)c1 + Cl | -29.0 | -28.5 |
| Cc1cccc(OCN(C)C)c1 + ClCl -> Cc1cccc(OC(Cl)N(C)C)c1 + Cl | -34.2 | -33.5 |
| Cc1cccc(OCO)c1 + O[N+](=O)[O-] -> Cc1cccc(OCO)c1[N+](=O)[O-] + O | -26.2 | -24.0 |